Calculated reaction enthalpies from bond strengths (gas phase, 298.15 K, bond dissociation enthalpies in kJ/mol, from a machine-learned potential, ±1.9 kJ/mol)

C#CCC(C)OC + Br (hydrogen bromide) → C#CCBr + CCOC: ΔH 43.8 kJ/mol
  broken: C-C in C#CCC(C)OC 313.0, Br-H in Br (hydrogen bromide) 364.7
  formed: C-Br in C#CCBr 236.6, C-H in CCOC 397.3